Tautomers (calculated, isolated molecules, 298.15 K, ±0.6 kcal/mol):

tautomer A: tautomer B; ΔH (A to B) (kcal/mol); ΔG (A to B) (kcal/mol)
CC1CCCC1Cc1ccccn1: CC1CCCC1C=C1C=CC=CN1; 21.1; 21.0